# Computed heats of reaction (isolated molecules, 298.15 K, ±0.5 to 1.1 kcal/mol)

| reaction | type | reaction enthalpy (kcal/mol) | ΔG (kcal/mol) |
| --- | --- | --- | --- |
| Cc1ccc(C2C=CCC=C2)cc1 + ClCl ⇌ Cc1ccc(C2C=CCC=C2)c(Cl)c1 + Cl | chlorination of the aromatic ring | -29.4 | -28.7 |
| Cc1ccc(C2C=CCC=C2)cc1 + O[N+](=O)[O-] ⇌ Cc1ccc(C2C=CCC=C2)c([N+](=O)[O-])c1 + O | nitration of the aromatic ring with nitric acid | -28.5 | -26.7 |
| Cc1ccc(C2C=CCC=C2)cc1 + BrBr ⇌ Cc1ccc(C2C=CCC(Br)C2Br)cc1 | addition of bromine to the C=C bond | -28.1 | -15.7 |
| Cc1ccc(C2C=CCC=C2)cc1 + Br ⇌ Cc1ccc(C2C=CCC(Br)C2)cc1 | addition of hydrogen bromide to the C=C bond | -16.6 | -5.4 |
| Cc1ccc(C2C=CCC=C2)cc1 + ClCl ⇌ Cc1ccc(C2C=CCC=C2)cc1Cl + Cl | chlorination of the aromatic ring | -30.6 | -29.3 |
| Cc1ccc(C2C=CCC=C2)cc1 + ClCl ⇌ Cc1ccc(C2C=CC(Cl)C=C2)cc1 + Cl | chlorination of a saturated carbon | -30.7 | -29.7 |
| Cc1ccc(C2C=CCC=C2)cc1 + O ⇌ Cc1ccc(C2C=CCCC2O)cc1 | addition of water to the C=C bond | -10.7 | 1.1 |
| Cc1ccc(C2C=CCC=C2)cc1 + Cl ⇌ Cc1ccc(C2C=CCC(Cl)C2)cc1 | addition of hydrogen chloride to the C=C bond | -14.7 | -3.6 |
| C=CC(CN)C(=O)NCOC(C)=O + Cl ⇌ CC(=O)OCNC(=O)C(CN)C(C)Cl | addition of hydrogen chloride to the C=C bond | -17.5 | -6.0 |
| C=CC(CN)C(=O)NCOC(C)=O + C ⇌ C=CC + CC(=O)OCNC(=O)CCN | exchange of groups with methane | 2.0 | 0.0 |
| C=CC(CN)C(=O)NCOC(C)=O + ClCl ⇌ C=CC(C(=O)NCOC(C)=O)C(N)Cl + Cl | chlorination of a saturated carbon | -33.4 | -32.1 |
| C=CC(CN)C(=O)NCOC(C)=O + Br ⇌ CC(=O)OCNC(=O)C(CN)C(C)Br | addition of hydrogen bromide to the C=C bond | -19.6 | -7.6 |
| C=CC(CN)C(=O)NCOC(C)=O + O ⇌ CC(=O)OCNC(=O)C(CN)CCO | addition of water to the C=C bond | -7.2 | 4.1 |
| C=CC(CN)C(=O)NCOC(C)=O + ClCl ⇌ C=CC(CN)C(=O)NCOC(=O)CCl + Cl | chlorination of a saturated carbon | -21.2 | -20.1 |
| C=CC(CN)C(=O)NCOC(C)=O + O ⇌ C=CC(CN)C(=O)NCO + CC(=O)O | hydrolysis of the C(=O)-O bond | 2.8 | 1.8 |
| C=CC(CN)C(=O)NCOC(C)=O + O ⇌ C=CC(CN)C(=O)O + CC(=O)OCN | hydrolysis of the C(=O)-N bond | 5.6 | 4.4 |
| O=C1C=CC=CC1c1ccncc1 + Cl ⇌ O=C1CC(Cl)C=CC1c1ccncc1 | addition of hydrogen chloride to the C=C bond | -8.6 | 2.3 |
| O=C1C=CC=CC1c1ccncc1 + O ⇌ O=C1C(O)CC=CC1c1ccncc1 | addition of water to the C=C bond | -6.8 | 4.8 |
| O=C1C=CC=CC1c1ccncc1 + O ⇌ OC1(O)C=CC=CC1c1ccncc1 | hydration of the carbonyl group | -1.7 | 10.1 |
| O=C1C=CC=CC1c1ccncc1 + BrBr ⇌ O=C1C(c2ccncc2)C=CC(Br)C1Br | addition of bromine to the C=C bond | -20.4 | -8.7 |
| O=C1C=CC=CC1c1ccncc1 + Cl ⇌ O=C1C=CC(Cl)CC1c1ccncc1 | addition of hydrogen chloride to the C=C bond | -10.7 | 0.2 |
| O=C1C=CC=CC1c1ccncc1 + ClCl ⇌ O=C1C=CC=CC1c1ccncc1Cl + Cl | chlorination of the aromatic ring | -28.7 | -27.9 |
| O=C1C=CC=CC1c1ccncc1 + [H][H] ⇌ OC1C=CC=CC1c1ccncc1 | hydrogenation of the C=O bond | -11.5 | -2.6 |
| O=C1C=CC=CC1c1ccncc1 + CO ⇌ COC1(O)C=CC=CC1c1ccncc1 | addition of methanol to the carbonyl group | -5.7 | 7.7 |
| C#CCC(C)(C)CN + [H][H] ⇌ C=CCC(C)(C)CN | hydrogenation of the C#C bond to C=C | -38.7 | -29.7 |
| C#CCC(C)(C)CN + C ⇌ C#CCC(C)C + CCN | exchange of groups with methane | 5.9 | 3.2 |
| C#CCC(C)(C)CN + C ⇌ C#C + CCC(C)(C)CN | exchange of groups with methane | 9.6 | 9.5 |
| C#CCC(C)(C)CN + ClCl ⇌ C#CC(Cl)C(C)(C)CN + Cl | chlorination of a saturated carbon | -27.0 | -26.3 |
| C#CCC(C)(C)CN + ClCl ⇌ C#CCC(C)(C)C(N)Cl + Cl | chlorination of a saturated carbon | -34.9 | -34.0 |
| C=CCOc1cccc(C(C)(C)C)c1 + O ⇌ CC(C)(C)c1cccc(OCCCO)c1 | addition of water to the C=C bond | -11.0 | 0.4 |
| C=CCOc1cccc(C(C)(C)C)c1 + O[N+](=O)[O-] ⇌ C=CCOc1cc([N+](=O)[O-])cc(C(C)(C)C)c1 + O | nitration of the aromatic ring with nitric acid | -31.7 | -30.5 |
| C=CCOc1cccc(C(C)(C)C)c1 + Br ⇌ CC(C)(C)c1cccc(OCCCBr)c1 | addition of hydrogen bromide to the C=C bond | -18.7 | -7.7 |
| C=CCOc1cccc(C(C)(C)C)c1 + Cl ⇌ CC(Cl)COc1cccc(C(C)(C)C)c1 | addition of hydrogen chloride to the C=C bond | -18.3 | -7.7 |
| C=CCOc1cccc(C(C)(C)C)c1 + O ⇌ CC(O)COc1cccc(C(C)(C)C)c1 | addition of water to the C=C bond | -14.8 | -3.7 |
| C=CCOc1cccc(C(C)(C)C)c1 + O[N+](=O)[O-] ⇌ C=CCOc1cccc(C(C)(C)C)c1[N+](=O)[O-] + O | nitration of the aromatic ring with nitric acid | -22.2 | -20.8 |
| C=CCOc1cccc(C(C)(C)C)c1 + ClCl ⇌ C=CCOc1ccc(Cl)c(C(C)(C)C)c1 + Cl | chlorination of the aromatic ring | -25.8 | -25.3 |
| C=CCOc1cccc(C(C)(C)C)c1 + C=CC=C ⇌ CC(C)(C)c1cccc(OCC2CC=CCC2)c1 | Diels-Alder reaction with 1,3-butadiene | -41.3 | -26.4 |
| NCc1noc(C=Nc2cncc3ccccc23)n1 + O[N+](=O)[O-] ⇌ NCc1noc(C=Nc2cncc3c([N+](=O)[O-])cccc23)n1 + O | nitration of the aromatic ring with nitric acid | -24.8 | -23.2 |
| NCc1noc(C=Nc2cncc3ccccc23)n1 + O[N+](=O)[O-] ⇌ NCc1noc(C=Nc2cnc([N+](=O)[O-])c3ccccc23)n1 + O | nitration of the aromatic ring with nitric acid | -25.8 | -24.4 |
| NCc1noc(C=Nc2cncc3ccccc23)n1 + ClCl ⇌ NCc1noc(C=Nc2cnc(Cl)c3ccccc23)n1 + Cl | chlorination of the aromatic ring | -30.7 | -30.0 |
| NCc1noc(C=Nc2cncc3ccccc23)n1 + ClCl ⇌ NC(Cl)c1noc(C=Nc2cncc3ccccc23)n1 + Cl | chlorination of a saturated carbon | -31.5 | -30.4 |
| NCc1noc(C=Nc2cncc3ccccc23)n1 + ClCl ⇌ NCc1noc(C=Nc2cncc3c(Cl)cccc23)n1 + Cl | chlorination of the aromatic ring | -28.2 | -27.5 |
| NCc1noc(C=Nc2cncc3ccccc23)n1 + [H][H] ⇌ NCc1noc(CNc2cncc3ccccc23)n1 | hydrogenation of the C=N bond | -24.1 | -15.3 |
| NCc1noc(C=Nc2cncc3ccccc23)n1 + C ⇌ CN + Cc1noc(C=Nc2cncc3ccccc23)n1 | exchange of groups with methane | 3.4 | 1.2 |
| NCc1noc(C=Nc2cncc3ccccc23)n1 + C ⇌ C=Nc1cncc2ccccc12 + Cc1nc(CN)no1 | exchange of groups with methane | 3.4 | 0.2 |
| CP(C)CNC(=O)C[Si](C)(C)C + O ⇌ CP(C)CN + C[Si](C)(C)CC(=O)O | hydrolysis of the C(=O)-N bond | 7.0 | 4.6 |
| CP(C)CNC(=O)C[Si](C)(C)C + C ⇌ CC(=O)NCP(C)C + C[Si](C)(C)C | exchange of groups with methane | 3.8 | 1.6 |
| CP(C)CNC(=O)C[Si](C)(C)C + C ⇌ CC[Si](C)(C)C + CP(C)CNC=O | exchange of groups with methane | 13.1 | 9.8 |
| CP(C)CNC(=O)C[Si](C)(C)C + ClCl ⇌ CP(C)C(Cl)NC(=O)C[Si](C)(C)C + Cl | chlorination of a saturated carbon | -30.9 | -30.3 |
| CP(C)CNC(=O)C[Si](C)(C)C + ClCl ⇌ CP(C)CNC(=O)C[Si](C)(C)CCl + Cl | chlorination of a saturated carbon | -26.9 | -26.0 |
| C=CCC(F)=NO + C ⇌ C=CC + CC(F)=NO | exchange of groups with methane | 0.8 | -0.9 |
| C=CCC(F)=NO + [H][H] ⇌ C=CCC(F)NO | hydrogenation of the C=N bond | -17.6 | -8.9 |
| C=CCC(F)=NO + [H][H] ⇌ CCCC(F)=NO | hydrogenation of the C=C bond | -31.4 | -22.7 |
| C=CCC(F)=NO + Cl ⇌ CC(Cl)CC(F)=NO | addition of hydrogen chloride to the C=C bond | -17.7 | -6.8 |
| C=CCC(F)=NO + C ⇌ C=C + CCC(F)=NO | exchange of groups with methane | 3.9 | 3.2 |
| C=CCC(F)=NO + O ⇌ CC(O)CC(F)=NO | addition of water to the C=C bond | -15.0 | -3.2 |
| C=CCC(F)=NO + O ⇌ OCCCC(F)=NO | addition of water to the C=C bond | -9.7 | 1.4 |
| C=CCC(F)=NO + Br ⇌ ON=C(F)CCCBr | addition of hydrogen bromide to the C=C bond | -17.9 | -6.7 |